Computed conformers (isolated molecules, atoms numbered as in the SMILES, hydrogens last, from a machine-learned potential, ±0.004 eV)

CO[C@H]1CC[C@H](SC)[C@H]1C(F)(F)CN

conformer: shape | energy above the lowest (eV)
- 1: C1-O2-C3-C4 79°; C5-C6-S7-C8 73°; C6-C9-C10-F11 49°; C9-C10-C13-N14 55°; C10-C13-N14-H30 -173° | 0.000
- 2: C1-O2-C3-C4 146°; C5-C6-S7-C8 -65°; C6-C9-C10-F11 168°; C9-C10-C13-N14 -57°; C10-C13-N14-H30 -75° | 0.016
- 3: C1-O2-C3-C4 157°; C5-C6-S7-C8 170°; C6-C9-C10-F11 -164°; C9-C10-C13-N14 -66°; C10-C13-N14-H30 170° | 0.025
- 4: C1-O2-C3-C4 146°; C5-C6-S7-C8 -54°; C6-C9-C10-F11 60°; C9-C10-C13-N14 -58°; C10-C13-N14-H30 73° | 0.031
- 5: C1-O2-C3-C4 153°; C5-C6-S7-C8 66°; C6-C9-C10-F11 -178°; C9-C10-C13-N14 -62°; C10-C13-N14-H30 -50° | 0.059

CO[C@H]1CC[C@H](SC)[C@@H]1C(F)(F)CN

- 1: C1-O2-C3-C4 82°; C5-C6-S7-C8 73°; C6-C9-C10-F11 177°; C9-C10-C13-N14 178°; C10-C13-N14-H30 62° | 0.000
- 2: C1-O2-C3-C4 170°; C5-C6-S7-C8 75°; C6-C9-C10-F11 178°; C9-C10-C13-N14 179°; C10-C13-N14-H30 62° | 0.011
- 3: C1-O2-C3-C4 76°; C5-C6-S7-C8 161°; C6-C9-C10-F11 -71°; C9-C10-C13-N14 72°; C10-C13-N14-H30 56°; hydrogen bond N14-H···O2 2.12 Å | 0.026
- 4: C1-O2-C3-C4 166°; C5-C6-S7-C8 64°; C6-C9-C10-F11 -176°; C9-C10-C13-N14 -176°; C10-C13-N14-H30 -61° | 0.060
- 5: C1-O2-C3-C4 69°; C5-C6-S7-C8 67°; C6-C9-C10-F11 64°; C9-C10-C13-N14 -58°; C10-C13-N14-H30 -54° | 0.061

CO[C@H]1CC[C@@H](SC)[C@@H]1C(F)(F)CN

- 1: C1-O2-C3-C4 167°; C5-C6-S7-C8 56°; C6-C9-C10-F11 -65°; C9-C10-C13-N14 59°; C10-C13-N14-H30 51° | 0.000
- 2: C1-O2-C3-C4 80°; C5-C6-S7-C8 60°; C6-C9-C10-F11 -176°; C9-C10-C13-N14 54°; C10-C13-N14-H30 147° | 0.054
- 3: C1-O2-C3-C4 80°; C5-C6-S7-C8 -66°; C6-C9-C10-F11 -177°; C9-C10-C13-N14 179°; C10-C13-N14-H30 -58° | 0.066
- 4: C1-O2-C3-C4 168°; C5-C6-S7-C8 -65°; C6-C9-C10-F11 -63°; C9-C10-C13-N14 -75°; C10-C13-N14-H30 71° | 0.075
- 5: C1-O2-C3-C4 71°; C5-C6-S7-C8 54°; C6-C9-C10-F11 -59°; C9-C10-C13-N14 -179°; C10-C13-N14-H30 -59° | 0.115

C[P@](C#Cc1ccccc1Cl)CC(=O)O

- 1: C1-P2-C12-C13 62°; P2-C12-C13-O14 -77°; C12-C13-O15-H25 -172° | 0.000
- 2: C1-P2-C12-C13 74°; P2-C12-C13-O14 104°; C12-C13-O15-H25 175° | 0.058
- 3: C1-P2-C12-C13 -77°; P2-C12-C13-O14 80°; C12-C13-O15-H25 177° | 0.078
- 4: C1-P2-C12-C13 165°; P2-C12-C13-O14 -102°; C12-C13-O15-H25 -177° | 0.080
- 5: C1-P2-C12-C13 34°; P2-C12-C13-O14 -106°; C12-C13-O15-H25 -5° | 0.082

NC(=O)[C@H](O)c1cc[nH]n1

- 1: H11-N1-C2-O3 7°; N1-C2-C4-O5 175°; C2-C4-O5-H14 7°; C2-C4-C6-C7 114°; hydrogen bond N1-H···N10 2.18 Å; hydrogen bond O5-H···O3 1.94 Å | 0.000
- 2: H11-N1-C2-O3 176°; N1-C2-C4-O5 8°; C2-C4-O5-H14 -130°; C2-C4-C6-C7 -49°; hydrogen bond O5-H···N10 2.02 Å | 0.044

CC(=O)COCOC[N+](=O)[O-]

- 1: C1-C2-C4-O5 -173°; C2-C4-O5-C6 93°; C4-O5-C6-O7 -65°; O5-C6-O7-C8 -70°; C6-O7-C8-N9 -84° | 0.000
- 2: C1-C2-C4-O5 -21°; C2-C4-O5-C6 174°; C4-O5-C6-O7 -76°; O5-C6-O7-C8 -64°; C6-O7-C8-N9 85° | 0.009
- 3: C1-C2-C4-O5 16°; C2-C4-O5-C6 180°; C4-O5-C6-O7 70°; O5-C6-O7-C8 70°; C6-O7-C8-N9 83° | 0.054
- 4: C1-C2-C4-O5 -175°; C2-C4-O5-C6 68°; C4-O5-C6-O7 70°; O5-C6-O7-C8 -157°; C6-O7-C8-N9 82° | 0.063
- 5: C1-C2-C4-O5 -169°; C2-C4-O5-C6 160°; C4-O5-C6-O7 -74°; O5-C6-O7-C8 -61°; C6-O7-C8-N9 94° | 0.096